# Conformers (calculated, gas phase, atoms numbered as in the SMILES, hydrogens last, machine-learned potential, ±0.1 kcal/mol)

## COC(=O)[C@@H]1[C@](OC)(SC)[C@]1(C)C(F)(F)F

conformer	shape	relative energy (kcal/mol)
1	C1-O2-C3-O4 3°; O2-C3-C5-C6 141°; C5-C6-O7-C8 153°; C5-C6-S9-C10 83°; C6-C11-C13-F14 -168°	0.00
2	C1-O2-C3-O4 3°; O2-C3-C5-C6 147°; C5-C6-O7-C8 -79°; C5-C6-S9-C10 -158°; C6-C11-C13-F14 75°	0.44
3	C1-O2-C3-O4 -5°; O2-C3-C5-C6 -32°; C5-C6-O7-C8 -78°; C5-C6-S9-C10 -159°; C6-C11-C13-F14 -168°	0.98
4	C1-O2-C3-O4 -2°; O2-C3-C5-C6 -55°; C5-C6-O7-C8 152°; C5-C6-S9-C10 89°; C6-C11-C13-F14 -165°	1.49

## COC(=O)[C@@H]1[C@@H](OCCCN)[C@@]1(C(C)=O)C(F)(F)F

conformer	shape	relative energy (kcal/mol)
1	C1-O2-C3-O4 -1°; O2-C3-C5-C6 -135°; C5-C6-O7-C8 160°; C6-O7-C8-C9 178°; O7-C8-C9-C10 -64°	0.00
2	C1-O2-C3-O4 -1°; O2-C3-C5-C6 -135°; C5-C6-O7-C8 163°; C6-O7-C8-C9 -178°; O7-C8-C9-C10 -176°	0.69
3	C1-O2-C3-O4 -5°; O2-C3-C5-C6 -41°; C5-C6-O7-C8 -81°; C6-O7-C8-C9 178°; O7-C8-C9-C10 180°	0.96
4	C1-O2-C3-O4 5°; O2-C3-C5-C6 178°; C5-C6-O7-C8 -81°; C6-O7-C8-C9 177°; O7-C8-C9-C10 -65°	1.16
5	C1-O2-C3-O4 5°; O2-C3-C5-C6 138°; C5-C6-O7-C8 -83°; C6-O7-C8-C9 177°; O7-C8-C9-C10 176°	1.36

## COC(=O)[C@@H]1[C@@H](OCCCN)[C@]1(C(C)=O)C(F)(F)F

conformer	shape	relative energy (kcal/mol)
1	C1-O2-C3-O4 1°; O2-C3-C5-C6 151°; C5-C6-O7-C8 -83°; C6-O7-C8-C9 178°; O7-C8-C9-C10 -72°	0.00
2	C1-O2-C3-O4 2°; O2-C3-C5-C6 153°; C5-C6-O7-C8 -83°; C6-O7-C8-C9 178°; O7-C8-C9-C10 177°	0.30
3	C1-O2-C3-O4 2°; O2-C3-C5-C6 152°; C5-C6-O7-C8 -80°; C6-O7-C8-C9 179°; O7-C8-C9-C10 180°	0.78
4	C1-O2-C3-O4 1°; O2-C3-C5-C6 152°; C5-C6-O7-C8 -80°; C6-O7-C8-C9 180°; O7-C8-C9-C10 -176°	0.81
5	C1-O2-C3-O4 -3°; O2-C3-C5-C6 -25°; C5-C6-O7-C8 -80°; C6-O7-C8-C9 179°; O7-C8-C9-C10 -180°	1.00

## COC(=O)[C@@H]1[C@H](OCCCN)[C@@]1(C(C)=O)C(F)(F)F

conformer	shape	relative energy (kcal/mol)
1	C1-O2-C3-O4 7°; O2-C3-C5-C6 150°; C5-C6-O7-C8 93°; C6-O7-C8-C9 -176°; O7-C8-C9-C10 74°	0.00
2	C1-O2-C3-O4 -2°; O2-C3-C5-C6 -113°; C5-C6-O7-C8 -165°; C6-O7-C8-C9 177°; O7-C8-C9-C10 -63°	0.58
3	C1-O2-C3-O4 -1°; O2-C3-C5-C6 -110°; C5-C6-O7-C8 -164°; C6-O7-C8-C9 169°; O7-C8-C9-C10 52°	1.04
4	C1-O2-C3-O4 -5°; O2-C3-C5-C6 33°; C5-C6-O7-C8 80°; C6-O7-C8-C9 175°; O7-C8-C9-C10 -66°	1.73
5	C1-O2-C3-O4 -4°; O2-C3-C5-C6 34°; C5-C6-O7-C8 80°; C6-O7-C8-C9 -179°; O7-C8-C9-C10 -64°	2.76